# Bond strengths (computed, gas phase, 298.15 K, ±0.02 eV)

## FC(F)(F)c1csc(C2CC2)n1

| bond | radicals formed | bond dissociation enthalpy (eV) |
| --- | --- | --- |
| C-F | fluorine atom, [F] + F[C](F)c1csc(C2CC2)n1 | 5.227 |
| C-C | F[C](F)F + [c]1csc(C2CC2)n1 | 4.830 |
| C-C | FC(F)(F)c1cs[c]n1 + [CH]1CC1 | 5.054 |
| C-H | FC(F)(F)c1[c]sc(C2CC2)n1 + hydrogen atom, [H] | 5.202 |
| C-H | FC(F)(F)c1csc([C]2CC2)n1 + hydrogen atom, [H] | 4.314 |
| C-H | FC(F)(F)c1csc(C2[CH]C2)n1 + hydrogen atom, [H] | 4.733 |

## FC(F)(F)c1cscn1

| bond | radicals formed | bond dissociation enthalpy (eV) |
| --- | --- | --- |
| C-F | fluorine atom, [F] + F[C](F)c1cscn1 | 5.229 |
| C-C | F[C](F)F + [c]1cscn1 | 4.809 |
| C-H | FC(F)(F)c1[c]scn1 + hydrogen atom, [H] | 5.215 |
| C-H | FC(F)(F)c1cs[c]n1 + hydrogen atom, [H] | 4.884 |

## Fc1csc(Br)n1

| bond | radicals formed | bond dissociation enthalpy (eV) |
| --- | --- | --- |
| C-F | fluorine atom, [F] + Brc1n[c]cs1 | 5.496 |
| C-Br | Fc1cs[c]n1 + bromine atom, [Br] | 3.420 |
| C-H | Fc1[c]sc(Br)n1 + hydrogen atom, [H] | 5.230 |

## Fc1csc(C(F)(F)F)n1

| bond | radicals formed | bond dissociation enthalpy (eV) |
| --- | --- | --- |
| C-F | fluorine atom, [F] + FC(F)(F)c1n[c]cs1 | 5.476 |
| C-C | Fc1cs[c]n1 + F[C](F)F | 4.556 |
| C-F | F[C](F)c1nc(F)cs1 + fluorine atom, [F] | 4.958 |
| C-H | Fc1[c]sc(C(F)(F)F)n1 + hydrogen atom, [H] | 5.250 |